A distorted molecule, computed forces (meV/Å, ±9) and positions (Å). Atoms in the order of the SMILES, hydrogens last

## O=C[C@@H](/C=C\[C@H]1CO1)C(F)F

Energy above the relaxed shape: 1611 meV

O1: force (-1086, -1463, -1208); at (-0.499, 2.841, 1.746)
C2: force (2273, 3562, 2395); at (-1.123, 2.193, 0.881)
C3: force (175, -2824, -351); at (-0.655, 0.973, 0.306)
C4: force (1567, -2780, -3050); at (0.566, 0.439, 1.003)
C5: force (-2431, 2686, 3588); at (1.552, -0.405, 0.431)
C6: force (3423, 3750, -2356); at (1.610, -0.774, -0.949)
C7: force (-4385, -2026, 5035); at (1.244, -2.010, -1.463)
O8: force (-776, 978, 169); at (0.445, -0.896, -1.763)
C9: force (2030, 2049, -2210); at (-1.844, -0.047, 0.319)
F10: force (-1556, -622, 3529); at (-2.194, -0.244, 1.527)
F11: force (-489, 448, -18); at (-2.883, 0.429, -0.401)
H12: force (-1683, 357, -649); at (-1.956, 2.672, 0.460)
H13: force (27, 569, -1114); at (-0.436, 1.062, -0.728)
H14: force (595, 280, 2069); at (0.541, 0.654, 2.010)
H15: force (-574, 124, -700); at (2.371, -0.718, 1.111)
H16: force (-1625, -1405, 1485); at (2.448, -0.178, -1.569)
H17: force (1343, 766, -1539); at (0.679, -2.681, -0.692)
H18: force (2513, -2491, -4150); at (1.638, -2.438, -2.237)
H19: force (660, -1958, -923); at (-1.551, -0.928, -0.132)